**Computed vibrations of O=C(CS)C(=O)CCCl, C5H7ClO2S (isolated molecules, harmonic)**

Harmonic vibrations (cm^-1): 24, 36, 87, 100, 150, 186, 259, 272, 329, 387, 395, 530, 555, 648, 709, 720, 759, 816, 930, 952, 970, 1039, 1077, 1173, 1181, 1233, 1255, 1302, 1333, 1411, 1444, 1451, 1485, 1764, 1769, 2711, 3042, 3098, 3104, 3113, 3169, 3170
Zero-point energy: 299.9 kJ/mol
Entropy at 298.15 K (vibrations below 60 cm^-1 counted as 60): 429.6 J/(mol K)
Rotational constants (GHz): 1.734, 0.669, 0.557